Calculated positions (Å), displacements from the relaxed shape (Å), forces (eV/Å, ±0.009) and work on the way back, half of force times distance (eV), distorted molecules. Atoms in the order of the SMILES, hydrogens last

CC(=O)O/C=C/[C@H](O)c1ccc(N)cc1

atom,x (Å),y (Å),z (Å),dx (Å),dy (Å),dz (Å),Fx (eV/Å),Fy (eV/Å),Fz (eV/Å),work (eV)
C1,-3.435,-4.309,0.079,-0.079,-0.025,-0.080,1.100,1.981,2.836,0.182
C2,-3.124,-2.929,0.752,-0.013,-0.006,0.022,0.557,-0.333,-5.505,0.063
O3,-3.528,-2.372,1.664,-0.018,0.142,-0.121,-2.571,0.700,5.471,0.258
O4,-2.346,-2.142,-0.102,0.008,0.042,0.027,-0.324,-3.168,-1.922,0.094
C5,-2.150,-0.875,0.219,-0.118,0.027,-0.043,3.721,2.439,-1.320,0.158
C6,-1.301,-0.118,-0.598,-0.016,0.020,-0.071,-3.844,2.324,10.618,0.323
C7,-0.808,1.359,-0.128,0.092,0.103,0.009,-8.209,-4.120,-0.929,0.594
O8,-1.379,2.167,-1.090,0.056,-0.032,-0.029,-3.906,1.101,-0.985,0.113
C9,0.514,1.366,-0.193,-0.085,-0.055,-0.082,10.483,2.004,1.503,0.562
C10,1.254,1.017,1.008,-0.069,0.053,0.021,3.542,1.614,-4.983,0.132
C11,2.650,1.086,1.116,-0.057,0.027,0.091,2.011,0.464,-2.791,0.178
C12,3.504,1.569,-0.086,0.100,-0.053,-0.039,-7.833,1.323,0.036,0.427
N13,4.805,1.647,-0.055,0.004,-0.021,-0.013,3.040,1.281,-4.689,-0.023
C14,2.742,2.203,-1.193,0.063,0.121,-0.046,-3.201,-4.661,7.201,0.548
C15,1.308,2.031,-1.170,0.014,0.049,0.007,0.726,-0.672,-0.041,0.012
H16,-2.421,-4.606,0.013,-0.016,0.170,0.039,0.893,-1.124,-0.871,0.120
H17,-3.893,-4.914,0.866,0.059,-0.051,0.013,-0.440,0.026,-0.719,0.018
H18,-3.903,-4.160,-0.873,-0.032,0.031,-0.078,-0.320,-0.157,-0.170,-0.009
H19,-2.334,-0.676,1.248,0.084,-0.072,0.021,-0.331,0.743,0.419,0.036
H20,-1.074,-0.345,-1.472,-0.148,0.164,0.007,2.190,-2.244,-7.723,0.373
H21,-1.207,1.491,0.882,0.080,0.033,0.013,-0.028,0.292,-0.009,-0.004
H22,-2.396,1.918,-1.157,-0.031,-0.074,0.013,3.366,0.799,0.291,0.080
H23,0.822,0.671,1.807,0.021,0.146,-0.021,-2.846,-1.828,4.197,0.207
H24,3.228,0.702,2.001,-0.025,0.004,0.115,-0.897,0.491,-0.867,0.038
H25,5.239,2.415,-0.656,0.051,0.025,-0.029,-1.002,-1.739,1.034,0.062
H26,5.107,1.750,0.813,-0.100,0.058,-0.065,2.161,0.200,4.578,0.251
H27,3.230,2.487,-1.986,0.025,-0.035,-0.001,2.364,1.908,-4.201,0.002
H28,0.795,2.388,-2.032,0.050,0.032,-0.003,-0.404,0.358,-0.458,0.004

Sum of the work: 4.799 eV. Energy above the relaxed shape: 4.785 eV

CP(C)COC(=N)CCN

atom,x (Å),y (Å),z (Å),dx (Å),dy (Å),dz (Å),Fx (eV/Å),Fy (eV/Å),Fz (eV/Å),work (eV)
C1,-1.193,-0.156,-2.570,-0.009,-0.004,0.014,1.055,1.024,-1.017,0.014
P2,-0.937,1.664,-2.157,0.010,0.043,0.026,0.009,-1.218,-0.781,0.036
C3,0.842,1.767,-2.599,0.012,-0.019,0.013,-0.395,1.160,-0.310,0.015
C4,-0.788,1.513,-0.366,0.014,-0.026,-0.020,0.337,1.935,1.238,0.035
O5,0.151,0.568,0.141,0.007,-0.005,-0.002,0.256,0.192,-0.194,-0.001
C6,-0.352,-0.564,0.642,-0.009,0.017,0.002,0.644,-0.761,-0.042,0.009
N7,-1.593,-0.791,0.682,-0.003,0.038,0.021,-0.853,-1.801,0.724,0.025
C8,0.760,-1.440,1.154,-0.016,-0.019,-0.025,-0.774,0.972,1.565,0.023
C9,1.318,-0.818,2.453,-0.017,0.014,-0.029,0.783,-1.403,1.078,0.032
N10,0.372,-0.721,3.588,-0.021,0.027,0.001,0.550,-1.630,0.051,0.028
H11,-2.122,-0.469,-2.194,0.028,0.018,0.019,-1.249,-0.413,0.523,0.016
H12,-1.210,-0.259,-3.671,-0.043,0.008,-0.003,0.055,0.045,0.483,0.002
H13,-0.410,-0.799,-2.168,-0.007,-0.023,-0.018,0.053,0.140,0.017,0.002
H14,0.919,1.700,-3.687,-0.026,0.014,0.004,0.108,-0.171,0.139,0.002
H15,1.204,2.774,-2.326,0.015,0.000,0.002,-0.006,-0.458,-0.013,0.000
H16,1.415,1.007,-2.104,-0.022,-0.021,0.013,0.375,-0.358,0.139,-0.001
H17,-0.438,2.532,0.008,0.004,0.025,0.007,-0.326,-1.207,-0.393,0.017
H18,-1.761,1.341,0.078,0.020,-0.002,-0.007,-0.159,-0.104,-0.009,0.001
H19,-1.726,-1.758,1.097,0.022,-0.021,0.013,0.085,1.600,-0.620,0.020
H20,1.544,-1.488,0.470,-0.027,-0.017,0.037,1.263,0.006,-1.365,0.042
H21,0.444,-2.445,1.366,0.035,-0.013,0.008,-0.457,-0.359,0.006,0.006
H22,1.740,0.148,2.270,0.026,-0.020,-0.011,-0.085,0.689,-0.255,0.007
H23,2.230,-1.429,2.786,0.048,0.009,-0.017,-1.421,0.610,-0.313,0.029
H24,0.033,-1.673,3.848,-0.009,-0.008,0.019,0.522,1.043,-0.290,0.009
H25,-0.459,-0.223,3.345,-0.049,-0.035,0.016,-0.372,0.464,-0.358,0.002

Sum of the work: 0.372 eV. Energy above the relaxed shape: 0.377 eV